Enthalpies of homolysis of NC(=O)N1CCCO1, calculated (gas phase, 298.15 K, ±0.5 kcal/mol)

bond: radicals formed, enthalpy of homolysis (kcal/mol)
N-H: [NH]C(=O)N1CCCO1 + [H], 113.4
C-N: [NH2] + O=[C]N1CCCO1, 101.4
C-H: NC(=O)N1C[CH]CO1 + [H], 99.3
C-H: NC(=O)N1CC[CH]O1 + [H], 95.6
C-H: NC(=O)N1[CH]CCO1 + [H], 95.5
C-N: N[C]=O + C1C[N]OC1, 73.1